## Computed reaction enthalpies from bond strengths (isolated molecules, 298.15 K, bond dissociation enthalpies in kJ/mol, from a machine-learned potential, ±2 kJ/mol)

C#CCOCNC(C)=O + hydrogen peroxide (OO) -> CC(=O)NCO + C#CCOO; broken C-O in C#CCOCNC(C)=O 348.2, O-O in hydrogen peroxide (OO) 209.5; formed C-O in CC(=O)NCO 389.3, O-O in C#CCOO 189.9; ΔH 557.7 - 579.2 = -21.5 kJ/mol

CN(C)c1cnco1 + water (O) -> Oc1cnco1 + dimethylamine (CNC); broken C-N in CN(C)c1cnco1 441.5, O-H in water (O) 496.4; formed C-O in Oc1cnco1 493.6, N-H in dimethylamine (CNC) 392.6; ΔH 937.9 - 886.2 = 51.7 kJ/mol

O=C(O)c1cnoc1 + methane (C) -> methanol (CO) + O=Cc1cnoc1; broken O-C in O=C(O)c1cnoc1 459.1, C-H in methane (C) 438.0; formed O-C in methanol (CO) 384.1, C-H in O=Cc1cnoc1 379.2; ΔH 897.1 - 763.3 = 133.8 kJ/mol

CC(O)(C#N)C(=O)O + bromine (BrBr) -> N#CC(O)(CBr)C(=O)O + hydrogen bromide (Br); broken C-H in CC(O)(C#N)C(=O)O 436.9, Br-Br in bromine (BrBr) 192.5; formed C-Br in N#CC(O)(CBr)C(=O)O 296.3, H-Br in hydrogen bromide (Br) 364.7; ΔH 629.4 - 661.0 = -31.6 kJ/mol